**Computed proton affinities (gas phase, 298.15 K, ±0.5 kcal/mol)**

CSN1CCC(NC(C)=O)C1

ion formed	atom	proton affinity (kcal/mol)
CS[NH+]1CCC(NC(C)=O)C1	N	234.8
CSN1CCC(NC(C)=[OH+])C1	O	219.4
C[SH+]N1CCC(NC(C)=O)C1	S	217.2

C=CC1CCCC(CC)O1

ion formed	atom	proton affinity (kcal/mol)
C=CC1CCCC(CC)[OH+]1	O	203.2

N#Cc1cc(=O)cco1

ion formed	atom	proton affinity (kcal/mol)
[NH+]#Cc1cc(=O)cco1	N	177.1

N#CCC(N)CN

ion formed	atom	proton affinity (kcal/mol)
N#CCC(N)C[NH3+]	N	223.1
N#CCC([NH3+])CN	N	220.4
[NH+]#CCC(N)CN	N	198.2

COCC(O)(OC)c1ccc([N+](=O)[O-])cc1

ion formed	atom	proton affinity (kcal/mol)
COCC(O)([OH+]C)c1ccc([N+](=O)[O-])cc1	O	200.1
COC(O)(C[OH+]C)c1ccc([N+](=O)[O-])cc1	O	197.6
COCC([OH2+])(OC)c1ccc([N+](=O)[O-])cc1	O	192.4

COC(=O)c1cccc(NC(=O)CCN)c1

ion formed	atom	proton affinity (kcal/mol)
COC(=O)c1cccc(NC(=O)CC[NH3+])c1	N	227.5
COC(=O)c1cccc(NC(=[OH+])CCN)c1	O	226.2
COC(=[OH+])c1cccc(NC(=O)CCN)c1	O	211.8

CC(=O)NCS(=O)(=O)NCS

ion formed	atom	proton affinity (kcal/mol)
CC(=[OH+])NCS(=O)(=O)NCS	O	210.3